# Calculated deprotonation enthalpies (gas phase, 298.15 K, machine-learned potential, ±0.5 kcal/mol)

## CN(C)CC(=O)N(C)C

ion formed	atom	deprotonation enthalpy (kcal/mol)
CN(C)[CH-]C(=O)N(C)C	C	373.9

## CC(=O)OCCN(C)C

ion formed	atom	deprotonation enthalpy (kcal/mol)
[CH2-]C(=O)OCCN(C)C	C	370.8

## Sc1cccc(Cl)c1

ion formed	atom	deprotonation enthalpy (kcal/mol)
[S-]c1cccc(Cl)c1	S	333.8

## NC(=O)COC(=O)O

ion formed	atom	deprotonation enthalpy (kcal/mol)
NC(=O)COC(=O)[O-]	O	326.9
[NH-]C(=O)COC(=O)O	N	353.0
NC(=O)[CH-]OC(=O)O	C	368.3